Calculated tautomers (gas phase, 298.15 K, ±1.9 kJ/mol):

| tautomer A | tautomer B | ΔH (A to B) (kJ/mol) | ΔG (A to B) (kJ/mol) |
| --- | --- | --- | --- |
| CSc1cccnc1C(=N)O | CSc1cccnc1C(N)=O | -56 | -58 |
| CSC1=NC=CCC1=O | CSc1ncccc1O | -77 | -75 |